Isomers (calculated, isolated molecules, 298.15 K)

**C10H15BrN6O3S (±0.3 kcal/mol)**

isomer	relative enthalpy (kcal/mol)
NCN(C(=O)c1nnc(Br)s1)[C@@H]1CCN[C@H](NC(=O)O)C1	1.8
NCN(C(=O)c1nnc(Br)s1)[C@@H]1CCN[C@@H](NC(=O)O)C1	0.0

**C14H16O4 (±0.8 kcal/mol)**

isomer	relative enthalpy (kcal/mol)
C=C[C@@H](O/C=C\OC(C)=O)c1ccc(OC)cc1	32.4
C=CO[C@@H](/C=C\OC(C)=O)c1ccc(OC)cc1	28.6
COc1ccc(C[C@@](O)(OC)c2ccco2)cc1	19.6
O=C(Oc1ccccc1)[C@@H]1CO[C@H]2CCOC[C@H]21	0.0

**C13H23BrN2OS (±0.3 kcal/mol)**

isomer	relative enthalpy (kcal/mol)
CN[C@@H](C#N)COCC(C)(C)[C@@H]1CCC[C@H](Br)S1	1.5
CN[C@@H](C#N)COCC(C)(C)[C@H]1CCC[C@H](Br)S1	1.3
CN[C@@H](C#N)COCC(C)(C)[C@H]1CCC[C@@H](Br)S1	0.9
CN[C@@H](C#N)COCC(C)(C)[C@@H]1CCC[C@@H](Br)S1	0.0